Calculated conformers of C[C@@H]1[C@@H](NN)CCC[C@@H](Br)C[C@@H]1F (isolated molecules, atoms numbered as in the SMILES, hydrogens last, ±0.4 kJ/mol)

| conformer | shape | relative energy (kJ/mol) |
| --- | --- | --- |
| 1 | C2-C3-N4-N5 -167°; C3-N4-N5-H20 29° | 0.00 |
| 2 | C2-C3-N4-N5 -171°; C3-N4-N5-H20 -157° | 0.76 |
| 3 | C2-C3-N4-N5 -161°; C3-N4-N5-H20 30° | 1.10 |
| 4 | C2-C3-N4-N5 67°; C3-N4-N5-H20 -157° | 1.64 |
| 5 | C2-C3-N4-N5 -167°; C3-N4-N5-H20 86° | 2.78 |